# Tautomeric equilibria (calculated, isolated molecules, 298.15 K, ±2 kJ/mol)

| tautomer A | tautomer B | ΔH (A to B) (kJ/mol) | ΔG (A to B) (kJ/mol) |
| --- | --- | --- | --- |
| CC(O)=NC=C(O)N(C)CC(F)(F)F | CC(=O)NCC(=O)N(C)CC(F)(F)F | -122.8 | -127.9 |
| CC(O)=NCC(=O)N(C)CC(F)(F)F | CC(=O)NCC(=O)N(C)CC(F)(F)F | -50.1 | -54.9 |
| C=C(O)NCC(=O)N(C)CC(F)(F)F | CC(=O)NCC(=O)N(C)CC(F)(F)F | -106.8 | -110.6 |
| C=C(O)NC=C(O)N(C)CC(F)(F)F | CC(=O)NCC(=O)N(C)CC(F)(F)F | -189.1 | -195.0 |
| C=C(O)NCC(=O)N(C)CC(F)F | CC(=O)NCC(=O)N(C)CC(F)F | -112.6 | -117.5 |
| CC(=O)NC=C(O)N(C)CC(F)F | CC(=O)NCC(=O)N(C)CC(F)F | -92.6 | -98.7 |
| CC(O)=NC=C(O)N(C)CC(F)F | CC(=O)NCC(=O)N(C)CC(F)F | -127.3 | -132.7 |
| CC(O)=NCC(=O)N(C)CC(F)F | CC(=O)NCC(=O)N(C)CC(F)F | -49.8 | -57.6 |